## Bond dissociation enthalpy by substituent (computed, gas phase, 298.15 K, machine-learned potential, ±0.5 kcal/mol)

{"substituent": "phenyl", "molecule": "Fc1ccc(-c2ccccc2)o1", "product": "Fc1c[c]c(-c2ccccc2)o1 + [H]", "bond_dissociation_enthalpy_kcal_per_mol": 119.7}
{"substituent": "dimethylphosphino", "molecule": "CP(C)c1ccc(F)o1", "product": "CP(C)c1[c]cc(F)o1 + [H]", "bond_dissociation_enthalpy_kcal_per_mol": 119.8}
{"substituent": "H", "molecule": "Fc1ccco1", "product": "Fc1c[c]co1 + [H]", "bond_dissociation_enthalpy_kcal_per_mol": 120.0}
{"substituent": "vinyl", "molecule": "C=Cc1ccc(F)o1", "product": "C=Cc1[c]cc(F)o1 + [H]", "bond_dissociation_enthalpy_kcal_per_mol": 120.0}
{"substituent": "hydroxymethyl", "molecule": "OCc1ccc(F)o1", "product": "OCc1[c]cc(F)o1 + [H]", "bond_dissociation_enthalpy_kcal_per_mol": 120.1}
{"substituent": "methylthio", "molecule": "CSc1ccc(F)o1", "product": "CSc1[c]cc(F)o1 + [H]", "bond_dissociation_enthalpy_kcal_per_mol": 120.2}
{"substituent": "dimethylamino", "molecule": "CN(C)c1ccc(F)o1", "product": "CN(C)c1[c]cc(F)o1 + [H]", "bond_dissociation_enthalpy_kcal_per_mol": 120.4}
{"substituent": "diazomethyl", "molecule": "[N-]=[N+]=Cc1ccc(F)o1", "product": "[N-]=[N+]=Cc1[c]cc(F)o1 + [H]", "bond_dissociation_enthalpy_kcal_per_mol": 120.6}
{"substituent": "formyl", "molecule": "O=Cc1ccc(F)o1", "product": "O=Cc1[c]cc(F)o1 + [H]", "bond_dissociation_enthalpy_kcal_per_mol": 120.7}
{"substituent": "acetyl", "molecule": "CC(=O)c1ccc(F)o1", "product": "CC(=O)c1[c]cc(F)o1 + [H]", "bond_dissociation_enthalpy_kcal_per_mol": 120.9}
{"substituent": "dimethylphosphoryl", "molecule": "CP(C)(=O)c1ccc(F)o1", "product": "CP(C)(=O)c1[c]cc(F)o1 + [H]", "bond_dissociation_enthalpy_kcal_per_mol": 121.2}
{"substituent": "trifluoromethyl", "molecule": "Fc1ccc(C(F)(F)F)o1", "product": "Fc1c[c]c(C(F)(F)F)o1 + [H]", "bond_dissociation_enthalpy_kcal_per_mol": 121.3}
{"substituent": "peroxycarboxy", "molecule": "O=C(OO)c1ccc(F)o1", "product": "O=C(OO)c1[c]cc(F)o1 + [H]", "bond_dissociation_enthalpy_kcal_per_mol": 121.3}